## Electron affinities of radicals, calculated (isolated molecules, 298.15 K, ±3 kJ/mol)

radical: anion | electron affinity (kJ/mol)
COC(=O)[C]1OCC1F: COC(=O)[C-]1OCC1F | 153
[O]C(=O)C(Cc1ccco1)c1ccncc1: O=C([O-])C(Cc1ccco1)c1ccncc1 | 378
O=C(O)[C](Cc1ccco1)c1ccncc1: O=C(O)[C-](Cc1ccco1)c1ccncc1 | 247